Isomers (calculated, gas phase, 298.15 K, ±0.011 eV)

C11H10BrN3O5S:

isomer	relative enthalpy (eV)
N[C@H]1[C@H](C(=O)O)[C@H](S)N(C#Cc2cc([N+](=O)[O-])co2)[C@@H]1Br	0.168
N[C@H]1[C@@H](C(=O)O)[C@H](S)N(C#Cc2cc([N+](=O)[O-])co2)[C@H]1Br	0.151
N[C@H]1[C@H](C(=O)O)[C@@H](S)N(C#Cc2cc([N+](=O)[O-])co2)[C@@H]1Br	0.096
N[C@H]1[C@H](C(=O)O)[C@@H](S)N(C#Cc2cc([N+](=O)[O-])co2)[C@H]1Br	0.000

C11H12ClNO2:

isomer	relative enthalpy (eV)
CN(/C=C\C(=O)O)Cc1ccc(Cl)cc1	0.215
CN(/C=C/C(=O)O)Cc1ccc(Cl)cc1	0.000

C11H12FNO2:

isomer	relative enthalpy (eV)
CN(/C=C\C(=O)O)Cc1ccc(F)cc1	0.247
CN(/C=C/C(=O)O)Cc1ccc(F)cc1	0.000